Geometry and vibrations of CC(=O)N(C(=O)c1cnno1)c1snc([C@@H](O)OC(F)(F)F)c1F, C10H6F4N4O5S (calculated, gas phase, Å, at the energy minimum)

Vibrational wavenumbers, cm⁻¹: 14, 24, 24, 34, 40, 60, 65, 73, 99, 106, 151, 170, 181, 205, 214, 218, 221, 266, 301, 330, 332, 358, 382, 392, 411, 423, 456, 502, 525, 551, 561, 577, 597, 613, 625, 631, 659, 668, 679, 681, 702, 757, 766, 833, 854, 863, 893, 924, 974, 978, 1024, 1034, 1045, 1066, 1098, 1110, 1164, 1196, 1205, 1251, 1273, 1292, 1303, 1318, 1340, 1369, 1413, 1416, 1424, 1458, 1467, 1474, 1487, 1528, 1604, 1628, 1768, 1775, 3073, 3103, 3152, 3183, 3307, 3746
Zero-point energy: 113.0 kcal/mol
Entropy at 298.15 K (vibrations below 60 cm^-1 counted as 60): 651.7 J/(mol K)
Rotational constants (GHz): 0.362, 0.167, 0.131

30
CC(=O)N(C(=O)c1cnno1)c1snc([C@@H](O)OC(F)(F)F)c1F C10H6F4N4O5S
C 2.3756 3.5382 1.7509
C 2.4480 2.1984 1.0872
O 3.4857 1.6188 0.8758
N 1.2397 1.5463 0.7240
C -0.0279 2.0284 1.1270
O -0.3024 3.2003 1.1547
C -1.0127 1.0264 1.5933
C -2.3542 1.1497 1.7382
N -2.7997 -0.0396 2.2613
N -1.8445 -0.8314 2.4396
O -0.6385 -0.1822 2.0135
C 1.3348 0.3313 0.0278
S 2.6263 -0.7976 0.1033
N 1.9008 -1.8927 -0.8829
C 0.7392 -1.4501 -1.3057
C -0.1111 -2.3139 -2.1943
O 0.5610 -3.4192 -2.6382
O -1.2422 -2.6627 -1.3628
C -2.4060 -2.8361 -2.0144
F -3.3127 -3.2277 -1.1406
F -2.3264 -3.7407 -2.9873
F -2.8336 -1.6992 -2.5813
C 0.3907 -0.1760 -0.8241
F -0.7395 0.4518 -1.1546
H 3.3861 3.7960 2.0474
H 1.7229 3.5148 2.6207
H 1.9740 4.2812 1.0678
H -3.0074 1.9692 1.5097
H -0.4833 -1.7618 -3.0560
H 1.2575 -3.6199 -2.0000